Conformers (computed, gas phase, atoms numbered as in the SMILES, hydrogens last, ±0.4 kJ/mol)

CCC/C=N/CCl:

conformer	shape	relative energy (kJ/mol)
1	C1-C2-C3-C4 180°; C2-C3-C4-N5 0°; C4-N5-C6-Cl7 115°	0.00
2	C1-C2-C3-C4 -66°; C2-C3-C4-N5 116°; C4-N5-C6-Cl7 111°	0.36
3	C1-C2-C3-C4 179°; C2-C3-C4-N5 117°; C4-N5-C6-Cl7 -115°	1.04
4	C1-C2-C3-C4 64°; C2-C3-C4-N5 -121°; C4-N5-C6-Cl7 115°	1.46
5	C1-C2-C3-C4 -64°; C2-C3-C4-N5 -111°; C4-N5-C6-Cl7 116°	4.27

CO[C@H]1CCN(Br)C1:

conformer	shape	relative energy (kJ/mol)
1	C1-O2-C3-C4 175°	0.00
2	C1-O2-C3-C4 77°	0.15
3	C1-O2-C3-C4 78°	1.17
4	C1-O2-C3-C4 72°	2.42
5	C1-O2-C3-C4 -66°	6.37